Computed forces (±0.009 eV/Å), one bond to hydrogen stretched or pressed. Atoms in the order of the SMILES, hydrogens last

molecule                             bond     relaxed length (Å)  length (Å)  force on H, away from its neighbour (eV/Å)  energy above the relaxed shape (eV)
N[C@@H](CCCO)C1CCC1                  C9–H25   1.09                1.20        -2.63                                       0.16
CCCN(C)C(=O)CC(C)=O                  C10–H25  1.09                1.00        3.71                                        0.15
CC(=O)C[C@@H](O)CO                   O8–H18   0.96                1.25        -5.73                                       1.14
COCC[C@@](N)(C#N)c1cccs1             C3–H17   1.09                0.97        6.10                                        0.35
CC(=O)N[C@H]1C=C[C@@H](OC(C)=O)C=C1  C8–H22   1.09                1.41        -4.32                                       0.96
N#CC[C@@H]1CC[C@H](B(O)O)C1          C5–H15   1.08                0.95        6.39                                        0.37
C=C(N)/C=C/[Si](C)(C)C               C1–H10   1.08                1.19        -2.80                                       0.17